# Proton affinities, computed (gas phase, 298.15 K, ±2 kJ/mol)

## CC(C)(C)c1cc([N+](=O)[O-])nc(O)n1

ion formed	atom	proton affinity (kJ/mol)
CC(C)(C)c1cc([N+](=O)[O-])nc(O)[nH+]1	N	880.0
CC(C)(C)c1cc([N+](=O)[O-])[nH+]c(O)n1	N	874.2
CC(C)(C)c1cc([N+](=O)[O-])nc([OH2+])n1	O	707.0

## FC(F)(F)COc1cccc(S)c1

ion formed	atom	proton affinity (kJ/mol)
FC(F)(F)COc1cccc([SH2+])c1	S	782.0
FC(F)(F)C[OH+]c1cccc(S)c1	O	743.1

## CC(=O)CCC(C)N(C)C

ion formed	atom	proton affinity (kJ/mol)
CC(=O)CCC(C)[NH+](C)C	N	1018.0